Distorted molecules, calculated positions (bohr), relaxed positions (bohr), forces (hartree/bohr, ±0.00018) and work on the way back, half of force times distance (hartree). Atoms in the order of the SMILES, hydrogens last

OC[C@@H](O)C[C@H]1CO1:

atom x y z x0 y0 z0 Fx Fy Fz work
O1 -2.575 4.085 3.422 -2.470 3.975 3.471 0.0311 0.0085 0.0006 0.0012
C2 -1.861 1.635 2.662 -1.907 1.538 2.547 -0.0500 -0.0198 -0.0460 0.0048
C3 -1.621 1.761 -0.323 -1.582 1.597 -0.303 0.0540 -0.0935 0.0396 0.0091
O4 0.398 3.295 -0.910 0.350 3.363 -0.925 -0.0352 0.0551 -0.0151 0.0028
C5 -1.031 -1.166 -1.517 -1.056 -0.991 -1.460 -0.0321 0.0486 0.0370 0.0057
C6 1.187 -2.346 -0.262 1.167 -2.308 -0.280 -0.0227 0.0189 -0.0245 0.0008
C7 3.259 -3.306 -1.727 3.258 -3.287 -1.792 -0.0038 0.0225 -0.0149 0.0007
O8 3.405 -0.855 -0.450 3.533 -0.963 -0.429 0.0177 -0.0119 -0.0030 0.0017
H9 -1.222 5.134 2.672 -1.276 5.092 2.673 -0.0193 -0.0068 0.0108 0.0007
H10 -0.155 0.824 3.428 -0.181 0.808 3.429 0.0086 0.0064 0.0095 -0.0002
H11 -3.506 0.300 3.088 -3.476 0.310 3.075 0.0215 0.0185 -0.0005 0.0004
H12 -3.315 2.393 -1.075 -3.310 2.362 -1.122 -0.0283 0.0187 -0.0175 0.0001
H13 1.969 2.537 -0.823 1.941 2.482 -0.815 0.0303 -0.0291 0.0045 0.0004
H14 -0.682 -0.789 -3.425 -0.716 -0.726 -3.475 0.0079 0.0028 -0.0312 0.0007
H15 -2.803 -2.220 -1.384 -2.724 -2.191 -1.257 0.0053 -0.0045 0.0034 0.0004
H16 0.842 -3.006 1.549 0.863 -3.159 1.559 -0.0022 -0.0177 0.0330 0.0015
H17 4.395 -4.757 -1.035 4.401 -4.820 -1.071 0.0203 -0.0173 0.0150 0.0003
H18 3.220 -3.145 -3.762 3.186 -3.083 -3.826 -0.0032 0.0005 -0.0008 0.0001

Sum of the work: 0.0312 hartree. Energy above the relaxed shape: 0.0328 hartree

C=C(CO/C=C/CN)c1ccncc1:

atom x y z x0 y0 z0 Fx Fy Fz work
C1 -2.881 -2.428 4.494 -2.924 -2.479 4.600 -0.0345 -0.0433 0.0736 0.0057
C2 -1.515 -2.078 2.511 -1.528 -2.035 2.542 0.0280 0.0275 -0.0554 -0.0004
C3 -1.566 0.614 1.330 -1.519 0.543 1.372 -0.0002 -0.0288 0.0200 0.0014
O4 0.987 1.492 1.339 1.019 1.381 1.180 -0.0100 -0.0406 0.0093 0.0014
C5 1.466 3.563 0.146 1.357 3.643 0.029 -0.1663 0.0870 -0.0678 0.0165
C6 -0.396 5.292 -1.121 -0.409 5.196 -0.893 0.0599 -0.1183 0.0975 0.0164
C7 0.219 7.687 -2.037 0.291 7.631 -2.139 0.0688 0.0193 -0.0730 0.0057
N8 -0.640 7.648 -4.796 -0.602 7.638 -4.758 -0.0114 0.0351 0.0366 0.0003
C9 -0.033 -4.156 1.257 -0.049 -4.044 1.281 -0.0260 0.0445 0.0117 0.0028
C10 0.390 -3.926 -1.352 0.508 -3.944 -1.293 0.0049 0.0064 0.0302 0.0011
C11 1.819 -5.856 -2.272 1.841 -5.916 -2.399 0.0244 -0.0200 -0.1089 0.0078
N12 2.729 -7.963 -1.220 2.678 -7.937 -1.145 -0.0193 0.0290 0.0435 0.0025
C13 2.217 -7.943 1.302 2.174 -8.004 1.329 0.0016 -0.0272 -0.0016 0.0008
C14 0.871 -6.170 2.695 0.850 -6.138 2.607 0.0127 0.0093 -0.0832 0.0037
H15 -2.968 -4.429 5.328 -3.090 -4.345 5.408 -0.0026 0.0345 -0.0102 0.0012
H16 -3.893 -0.937 5.552 -3.969 -0.970 5.496 0.0065 -0.0108 -0.0118 0.0003
H17 -2.691 1.751 2.701 -2.615 1.853 2.531 0.0045 -0.0008 -0.0197 0.0018
H18 -2.405 0.491 -0.608 -2.371 0.499 -0.514 0.0087 0.0107 0.0151 0.0009
H19 3.194 4.110 -0.044 3.346 4.107 -0.061 0.1131 0.0230 -0.0017 0.0086
H20 -2.279 4.745 -0.851 -2.398 4.736 -0.822 -0.0278 -0.0027 -0.0032 0.0016
H21 -0.613 9.299 -1.177 -0.640 9.200 -1.176 -0.0091 0.0104 0.0107 -0.0004
H22 2.451 7.878 -1.976 2.333 7.930 -1.949 -0.0407 0.0035 0.0034 0.0025
H23 -0.108 9.317 -5.538 -0.233 9.319 -5.589 -0.0003 0.0037 -0.0085 0.0002
H24 0.273 6.306 -5.690 0.325 6.299 -5.758 0.0159 -0.0211 -0.0123 0.0009
H25 -0.130 -2.230 -2.485 -0.079 -2.366 -2.445 0.0037 -0.0218 0.0113 0.0018
H26 2.252 -5.862 -4.431 2.267 -5.862 -4.400 -0.0077 0.0058 0.0379 0.0005
H27 2.779 -9.637 2.233 2.880 -9.635 2.344 0.0091 -0.0095 0.0087 0.0009
H28 0.578 -6.308 4.591 0.565 -6.301 4.622 -0.0058 -0.0050 0.0479 0.0008

Sum of the work: 0.0873 hartree. Energy above the relaxed shape: 0.0900 hartree

CC#CCCCl:

atom x y z x0 y0 z0 Fx Fy Fz work
C1 1.898 -3.012 3.898 1.898 -3.012 3.898 0.2505 -0.3841 0.3738 0.0000
C2 1.019 -1.666 2.586 0.724 -1.213 2.168 -0.3828 0.5879 -0.5647 0.3076
C3 -0.259 0.302 0.777 -0.259 0.302 0.777 0.1082 -0.1668 0.1567 0.0000
C4 -1.422 2.108 -0.961 -1.422 2.108 -0.961 -0.0002 -0.0006 -0.0016 0.0000
C5 -0.805 1.431 -3.685 -0.805 1.431 -3.685 0.0009 -0.0011 -0.0010 0.0000
Cl6 -2.239 3.640 -5.790 -2.239 3.640 -5.790 -0.0005 0.0008 -0.0007 0.0000
H7 0.513 -4.359 4.603 0.513 -4.359 4.603 0.0013 -0.0164 0.0133 0.0000
H8 3.393 -4.063 2.953 3.393 -4.063 2.953 0.0129 -0.0149 0.0065 0.0000
H9 2.725 -2.034 5.506 2.725 -2.034 5.506 0.0103 -0.0063 0.0168 0.0000
H10 -3.467 2.119 -0.711 -3.467 2.119 -0.711 -0.0010 -0.0001 0.0001 0.0000
H11 -0.750 4.013 -0.562 -0.750 4.013 -0.562 0.0006 0.0012 0.0001 0.0000
H12 -1.527 -0.427 -4.170 -1.527 -0.427 -4.170 0.0000 0.0002 0.0003 0.0000
H13 1.216 1.489 -4.027 1.216 1.489 -4.027 -0.0002 0.0001 0.0004 0.0000

Sum of the work: 0.3076 hartree. Energy above the relaxed shape: 0.2846 hartree

C[Si](C)(C)COC(=O)/C=C/c1cccs1:

atom x y z x0 y0 z0 Fx Fy Fz work
C1 -2.591 4.551 -2.043 -2.321 4.299 -2.092 0.1051 -0.1919 -0.2327 0.0441
Si2 -4.959 1.780 -2.536 -4.856 1.925 -2.655 0.0700 0.0290 -0.0421 0.0082
C3 -7.841 3.299 -2.358 -8.047 3.425 -2.590 -0.0497 0.1199 -0.0055 0.0133
C4 -4.200 0.219 -5.608 -4.314 0.272 -5.722 -0.0499 -0.0162 0.0243 0.0010
C5 -4.969 -0.570 -0.110 -4.779 -0.537 -0.060 0.1340 0.1127 0.0358 0.0155
O6 -2.195 -1.583 -0.345 -2.302 -1.699 0.086 -0.0242 0.0261 0.0437 0.0092
C7 -0.638 -0.656 1.544 -0.693 -0.674 1.761 -0.0692 0.0385 0.0108 0.0027
O8 -1.243 0.883 3.218 -1.216 1.067 3.143 0.0019 -0.0331 -0.0436 -0.0014
C9 1.750 -1.768 1.307 1.771 -1.964 1.646 -0.0674 -0.0148 -0.0486 -0.0075
C10 3.266 -1.320 3.022 3.657 -1.230 3.173 0.1630 0.1181 0.1761 0.0505
C11 5.844 -2.077 3.423 6.165 -2.305 3.252 0.0825 -0.1106 -0.0525 0.0303
C12 8.290 -1.813 4.668 8.106 -1.572 4.817 -0.2493 0.2008 0.0907 0.0539
C13 10.321 -2.928 4.442 10.350 -2.987 4.443 0.1343 -0.1546 -0.1056 0.0065
C14 10.130 -4.934 2.322 10.081 -4.773 2.596 -0.1251 0.1193 0.0687 0.0221
S15 6.774 -4.920 1.401 7.113 -4.746 1.310 0.0465 0.0119 0.0133 0.0083
H16 -1.997 5.819 -3.439 -2.331 5.736 -3.572 -0.0069 0.0206 -0.0202 0.0016
H17 -2.864 5.043 -0.515 -2.561 5.230 -0.271 -0.0452 0.1087 0.2731 0.0366
H18 -0.456 3.259 -1.785 -0.460 3.411 -2.096 -0.0578 0.0360 -0.0056 0.0037
H19 -8.477 4.419 -0.594 -8.369 4.418 -0.811 0.0177 -0.0245 -0.0216 0.0033
H20 -9.357 2.313 -2.953 -9.543 2.024 -2.814 -0.0566 -0.0478 -0.0094 0.0115
H21 -8.136 4.915 -3.902 -8.242 4.795 -4.117 0.0204 -0.0265 0.0278 -0.0025
H22 -5.721 -1.024 -6.215 -5.813 -1.086 -6.120 -0.0122 -0.0078 0.0092 0.0012
H23 -4.333 1.457 -7.088 -4.245 1.610 -7.290 0.0116 0.0409 -0.0372 0.0074
H24 -2.677 -1.000 -5.776 -2.526 -0.752 -5.687 0.0394 -0.0130 0.0037 0.0015
H25 -5.408 0.282 1.691 -5.266 0.252 1.778 0.0100 -0.0039 0.0107 0.0012
H26 -5.910 -2.009 -0.379 -6.068 -2.090 -0.474 -0.0991 -0.1450 -0.0297 0.0151
H27 2.017 -3.290 0.183 1.975 -3.487 0.300 0.0059 -0.0402 -0.0444 0.0012
H28 3.307 0.521 4.579 3.289 0.311 4.473 -0.0288 -0.0485 -0.0455 0.0078
H29 7.693 0.010 6.197 7.901 -0.068 6.180 0.0366 -0.0495 -0.0350 0.0060
H30 12.159 -2.848 5.234 12.076 -2.701 5.488 0.0052 0.0128 0.0147 0.0026
H31 11.461 -6.202 2.087 11.468 -6.101 1.924 0.0573 -0.0673 -0.0233 -0.0013

Sum of the work: 0.3539 hartree. Energy above the relaxed shape: 0.3603 hartree

NC(=O)[C@@H]1C=CCC[C@@H]1c1cccs1:

atom x y z x0 y0 z0 Fx Fy Fz work
N1 4.108 1.800 -2.008 4.356 1.846 -1.853 0.0368 0.0823 0.1033 0.0145
C2 2.092 2.552 -0.464 2.226 2.516 -0.562 0.0519 0.0432 0.0463 0.0004
O3 2.283 3.813 1.615 2.304 3.646 1.435 0.0026 -0.0494 -0.0756 0.0110
C4 -0.186 1.900 -1.640 -0.256 1.760 -1.832 -0.0887 -0.0512 -0.1030 0.0166
C5 -2.235 3.938 -2.135 -2.077 3.935 -1.879 0.0704 -0.0605 0.0337 0.0100
C6 -4.124 3.985 -0.655 -4.125 4.063 -0.416 -0.1090 0.0945 0.0634 0.0113
C7 -4.818 2.361 1.466 -4.823 2.084 1.487 0.0140 -0.1364 -0.0828 0.0180
C8 -2.608 0.224 1.835 -2.652 0.265 2.005 -0.0775 -0.0095 0.1152 0.0113
C9 -1.479 -0.727 -0.351 -1.423 -0.555 -0.471 0.0709 0.0680 -0.0499 0.0108
C10 0.299 -2.746 -0.233 0.498 -2.605 -0.107 0.0670 -0.0227 0.0906 0.0108
C11 1.843 -3.295 2.142 1.881 -3.177 1.999 -0.0975 0.0583 -0.1142 0.0098
C12 3.656 -4.780 1.456 3.682 -5.131 1.583 0.0707 -0.0767 0.0799 0.0195
C13 3.497 -5.864 -0.772 3.651 -6.008 -0.841 0.1408 -0.1158 0.0136 0.0187
S14 1.713 -4.523 -2.453 1.416 -4.473 -2.616 -0.1570 0.0886 -0.1425 0.0371
H15 4.247 0.382 -3.074 4.243 0.473 -3.160 -0.0148 -0.0566 -0.0417 -0.0008
H16 5.723 2.033 -0.934 5.987 1.986 -0.889 -0.0077 -0.0014 -0.0153 -0.0013
H17 0.144 1.310 -3.850 0.168 1.209 -3.778 0.0050 0.0059 0.0537 0.0017
H18 -1.593 5.439 -3.120 -1.660 5.459 -3.180 0.0103 0.0448 -0.0407 0.0013
H19 -5.469 5.867 -0.520 -5.370 5.678 -0.599 0.0324 -0.0455 -0.0180 0.0066
H20 -5.451 2.975 3.146 -5.404 2.999 3.241 -0.0109 0.0391 0.0566 0.0029
H21 -6.499 1.067 0.816 -6.479 1.045 0.811 0.0212 0.0259 0.0064 -0.0001
H22 -3.332 -1.630 3.036 -3.330 -1.394 3.022 0.0067 0.0480 -0.0242 0.0058
H23 -1.386 1.177 3.155 -1.240 1.202 3.176 0.0182 -0.0026 0.0003 0.0013
H24 -2.673 -1.196 -1.715 -2.913 -1.260 -1.722 -0.0666 -0.0147 -0.0583 0.0087
H25 1.538 -2.268 3.691 1.639 -2.210 3.778 -0.0094 0.0319 0.0629 0.0032
H26 4.682 -5.793 2.811 4.933 -5.858 3.021 0.0268 -0.0038 0.0224 0.0058
H27 4.634 -7.412 -1.639 4.772 -7.495 -1.659 -0.0068 0.0165 0.0178 -0.0013

Sum of the work: 0.2335 hartree. Energy above the relaxed shape: 0.2327 hartree